**Calculated bond dissociation enthalpies (gas phase, 298.15 K, some bonds left out, from a machine-learned potential, ±0.02 eV)**

COCC1C=CCC1

bond  radicals formed        bond dissociation enthalpy (eV)
C-O   [CH3] + [O]CC1C=CCC1   3.624
C-O   C[O] + [CH2]C1C=CCC1   3.743
C-C   [CH2]OC + [CH]1C=CCC1  3.084
C-H   [CH2]OCC1C=CCC1 + [H]  4.171
C-H   CO[CH]C1C=CCC1 + [H]   4.126
C-H   COC[C]1C=CCC1 + [H]    3.618
C-H   COCC1[C]=CCC1 + [H]    4.938
C-H   COCC1C=[C]CC1 + [H]    4.928
C-H   COCC1C=C[CH]C1 + [H]   3.654
C-H   COCC1[CH]CC=C1 + [H]   4.213

COCC1CCC=C1c1ccc([N+](=O)[O-])cc1

bond  radicals formed                              bond dissociation enthalpy (eV)
C-O   [CH3] + [O]CC1CCC=C1c1ccc([N+](=O)[O-])cc1   3.647
C-O   C[O] + [CH2]C1CCC=C1c1ccc([N+](=O)[O-])cc1   3.744
C-C   [CH2]OC + O=[N+]([O-])c1ccc(C2=CCC[CH]2)cc1  3.140
C-C   COCC1[C]=CCC1 + O=[N+]([O-])c1cc[c]cc1       5.284
C-H   [CH2]OCC1CCC=C1c1ccc([N+](=O)[O-])cc1 + [H]  4.183
C-H   CO[CH]C1CCC=C1c1ccc([N+](=O)[O-])cc1 + [H]   4.109
C-H   COC[C]1CCC=C1c1ccc([N+](=O)[O-])cc1 + [H]    3.698
C-H   COCC1[CH]CC=C1c1ccc([N+](=O)[O-])cc1 + [H]   4.247
C-H   COCC1C[CH]C=C1c1ccc([N+](=O)[O-])cc1 + [H]   3.410
C-H   COCC1CC[C]=C1c1ccc([N+](=O)[O-])cc1 + [H]    4.900
C-H   COCC1CCC=C1c1[c]cc([N+](=O)[O-])cc1 + [H]    4.888
C-H   COCC1CCC=C1c1c[c]c([N+](=O)[O-])cc1 + [H]    5.002

COc1ccc(C2CCC=C2CF)cc1

bond  radicals formed                   bond dissociation enthalpy (eV)
C-O   [CH3] + [O]c1ccc(C2CCC=C2CF)cc1   2.771
C-O   C[O] + FCC1=CCCC1c1cc[c]cc1       4.417
C-C   COc1cc[c]cc1 + FCC1=CCC[CH]1      3.910
C-C   COc1ccc(C2[C]=CCC2)cc1 + [CH2]F   4.649
C-F   [CH2]C1=CCCC1c1ccc(OC)cc1 + [F]   4.225
C-H   [CH2]Oc1ccc(C2CCC=C2CF)cc1 + [H]  4.229
C-H   COc1[c]cc(C2CCC=C2CF)cc1 + [H]    4.879
C-H   COc1c[c]c(C2CCC=C2CF)cc1 + [H]    4.866
C-H   COc1ccc([C]2CCC=C2CF)cc1 + [H]    3.419
C-H   COc1ccc(C2[CH]CC=C2CF)cc1 + [H]   4.197
C-H   COc1ccc(C2C[CH]C=C2CF)cc1 + [H]   3.644
C-H   COc1ccc(C2CC[C]=C2CF)cc1 + [H]    4.929
C-H   COc1ccc(C2CCC=C2[CH]F)cc1 + [H]   3.696

CP(C)C1=CCCC1

bond  radicals formed          bond dissociation enthalpy (eV)
C-P   [CH3] + C[P]C1=CCCC1     3.020
C-P   C[P]C + [C]1=CCCC1       3.831
C-H   [CH2]P(C)C1=CCCC1 + [H]  4.228
C-H   CP(C)C1=[C]CCC1 + [H]    4.912
C-H   CP(C)C1=C[CH]CC1 + [H]   3.600
C-H   CP(C)C1=CC[CH]C1 + [H]   4.197
C-H   CP(C)C1=CCC[CH]1 + [H]   3.719

CP(C)C1CCC=C1C(F)(F)F

bond  radicals formed                  bond dissociation enthalpy (eV)
C-P   [CH3] + C[P]C1CCC=C1C(F)(F)F     3.194
C-P   C[P]C + FC(F)(F)C1=CCC[CH]1      2.491
C-C   CP(C)C1[C]=CCC1 + F[C](F)F       4.845
C-F   CP(C)C1CCC=C1[C](F)F + [F]       5.010
C-H   [CH2]P(C)C1CCC=C1C(F)(F)F + [H]  4.197
C-H   CP(C)[C]1CCC=C1C(F)(F)F + [H]    3.600
C-H   CP(C)C1[CH]CC=C1C(F)(F)F + [H]   4.128
C-H   CP(C)C1C[CH]C=C1C(F)(F)F + [H]   3.616
C-H   CP(C)C1CC[C]=C1C(F)(F)F + [H]    4.990

CP(C)C1CCC=C1Cl

bond  radicals formed            bond dissociation enthalpy (eV)
C-P   [CH3] + C[P]C1CCC=C1Cl     3.209
C-P   C[P]C + ClC1=CCC[CH]1      2.512
C-Cl  CP(C)C1[C]=CCC1 + [Cl]     4.277
C-H   [CH2]P(C)C1CCC=C1Cl + [H]  4.199
C-H   CP(C)[C]1CCC=C1Cl + [H]    3.575
C-H   CP(C)C1[CH]CC=C1Cl + [H]   4.145
C-H   CP(C)C1C[CH]C=C1Cl + [H]   3.627
C-H   CP(C)C1CC[C]=C1Cl + [H]    5.017